# Conformers (computed, gas phase, atoms numbered as in the SMILES, hydrogens last, ±0.4 kJ/mol)

## CC(C)(C)[C@@H]1CCCCCc2scnc21

| conformer | shape | relative energy (kJ/mol) |
| --- | --- | --- |
| 1 | C1-C2-C5-C6 -69° | 0.0 |
| 2 | C1-C2-C5-C6 68° | 11.0 |
| 3 | C1-C2-C5-C6 172° | 19.9 |
| 4 | C1-C2-C5-C6 -180° | 26.2 |

## Fc1ccc([C@H]2C=C[C@H](S)C=C2)cc1

| conformer | shape | relative energy (kJ/mol) |
| --- | --- | --- |
| 1 | C4-C5-C6-C7 118°; C8-C9-S10-H21 -63° | 0.0 |
| 2 | C4-C5-C6-C7 -62°; C8-C9-S10-H21 166° | 6.3 |